**Conformers of CC(=O)N[C@H](C)Oc1csnn1 (calculated, gas phase, atoms numbered as in the SMILES, hydrogens last, from a machine-learned potential, ±0.004 eV)**

conformer,shape,ΔE (eV)
1,C1-C2-N4-C5 -172°; C2-N4-C5-C6 -145°; N4-C5-O7-C8 59°; C5-O7-C8-C9 176°,0.000
2,C1-C2-N4-C5 169°; C2-N4-C5-C6 53°; N4-C5-O7-C8 -65°; C5-O7-C8-C9 178°,0.031
3,C1-C2-N4-C5 -171°; C2-N4-C5-C6 -161°; N4-C5-O7-C8 -152°; C5-O7-C8-C9 168°,0.039
4,C1-C2-N4-C5 16°; C2-N4-C5-C6 -167°; N4-C5-O7-C8 -158°; C5-O7-C8-C9 -177°,0.067
5,C1-C2-N4-C5 -175°; C2-N4-C5-C6 -109°; N4-C5-O7-C8 -70°; C5-O7-C8-C9 174°,0.094